Enthalpies of homolysis (calculated, isolated molecules, 298.15 K, from a machine-learned potential, ±0.5 kcal/mol):

**CN(C)C(C)(C)CC(=O)O**

| bond | radicals formed | enthalpy of homolysis (kcal/mol) |
| --- | --- | --- |
| C-O | CN(C)C(C)(C)C[C]=O + [OH] | 111.9 |
| O-H | CN(C)C(C)(C)CC([O])=O + [H] | 104.9 |
| C-H | [CH2]C(C)(CC(=O)O)N(C)C + [H] | 102.4 |
| C-C | [CH2]C(C)(C)N(C)C + O=[C]O | 95.5 |
| C-H | CN(C)C(C)(C)[CH]C(=O)O + [H] | 95.3 |
| C-H | [CH2]N(C)C(C)(C)CC(=O)O + [H] | 94.7 |
| C-C | C[C](CC(=O)O)N(C)C + [CH3] | 83.0 |
| C-C | C[C](C)N(C)C + [CH2]C(=O)O | 79.3 |
| C-N | [CH3] + C[N]C(C)(C)CC(=O)O | 77.9 |
| C-N | C[N]C + C[C](C)CC(=O)O | 77.0 |

**CN(C)C(C)(C)CC(F)(F)F**

| bond | radicals formed | enthalpy of homolysis (kcal/mol) |
| --- | --- | --- |
| C-F | CN(C)C(C)(C)C[C](F)F + [F] | 126.3 |
| C-H | [CH2]C(C)(CC(F)(F)F)N(C)C + [H] | 101.4 |
| C-H | CN(C)C(C)(C)[CH]C(F)(F)F + [H] | 100.6 |
| C-C | [CH2]C(C)(C)N(C)C + F[C](F)F | 98.4 |
| C-H | [CH2]N(C)C(C)(C)CC(F)(F)F + [H] | 91.0 |
| C-C | C[C](C)N(C)C + [CH2]C(F)(F)F | 80.7 |
| C-C | C[C](CC(F)(F)F)N(C)C + [CH3] | 77.7 |
| C-N | [CH3] + C[N]C(C)(C)CC(F)(F)F | 75.5 |
| C-N | C[N]C + C[C](C)CC(F)(F)F | 71.4 |

**CN(C)C(C)(C)CC=O**

| bond | radicals formed | enthalpy of homolysis (kcal/mol) |
| --- | --- | --- |
| C-H | [CH2]C(C)(CC=O)N(C)C + [H] | 102.0 |
| C-H | [CH2]N(C)C(C)(C)CC=O + [H] | 91.9 |
| C-H | CN(C)C(C)(C)[CH]C=O + [H] | 91.7 |
| C-H | CN(C)C(C)(C)C[C]=O + [H] | 89.2 |
| C-C | [CH2]C(C)(C)N(C)C + [CH]=O | 83.5 |
| C-C | C[C](CC=O)N(C)C + [CH3] | 79.5 |
| C-N | [CH3] + C[N]C(C)(C)CC=O | 76.4 |
| C-N | C[N]C + C[C](C)CC=O | 74.1 |
| C-C | C[C](C)N(C)C + [CH2]C=O | 73.4 |

**CN(C)C(C)(C)CCO**

| bond | radicals formed | enthalpy of homolysis (kcal/mol) |
| --- | --- | --- |
| O-H | CN(C)C(C)(C)CC[O] + [H] | 107.7 |
| C-H | [CH2]C(C)(CCO)N(C)C + [H] | 102.0 |
| C-H | CN(C)C(C)(C)[CH]CO + [H] | 99.2 |
| C-O | [CH2]CC(C)(C)N(C)C + [OH] | 96.8 |
| C-H | [CH2]N(C)C(C)(C)CCO + [H] | 93.0 |
| C-H | CN(C)C(C)(C)C[CH]O + [H] | 92.2 |
| C-C | [CH2]C(C)(C)N(C)C + [CH2]O | 89.0 |
| C-C | C[C](C)N(C)C + [CH2]CO | 82.9 |
| C-C | C[C](CCO)N(C)C + [CH3] | 80.9 |
| C-N | C[N]C + C[C](C)CCO | 77.6 |
| C-N | [CH3] + C[N]C(C)(C)CCO | 77.0 |

**CN(C)C(C)(C)CCl**

| bond | radicals formed | enthalpy of homolysis (kcal/mol) |
| --- | --- | --- |
| C-H | [CH2]C(C)(CCl)N(C)C + [H] | 101.9 |
| C-H | CN(C)C(C)(C)[CH]Cl + [H] | 96.7 |
| C-H | [CH2]N(C)C(C)(C)CCl + [H] | 91.1 |
| C-Cl | [CH2]C(C)(C)N(C)C + [Cl] | 84.3 |
| C-C | C[C](C)N(C)C + [CH2]Cl | 78.8 |
| C-N | [CH3] + C[N]C(C)(C)CCl | 75.2 |
| C-C | C[C](CCl)N(C)C + [CH3] | 75.2 |
| C-N | C[N]C + C[C](C)CCl | 71.6 |

**CN(C)C(C)(C)CF**

| bond | radicals formed | enthalpy of homolysis (kcal/mol) |
| --- | --- | --- |
| C-F | [CH2]C(C)(C)N(C)C + [F] | 112.4 |
| C-H | [CH2]C(C)(CF)N(C)C + [H] | 102.3 |
| C-H | CN(C)C(C)(C)[CH]F + [H] | 99.0 |
| C-H | [CH2]N(C)C(C)(C)CF + [H] | 91.8 |
| C-C | C[C](C)N(C)C + [CH2]F | 82.2 |
| C-C | C[C](CF)N(C)C + [CH3] | 78.3 |
| C-N | [CH3] + C[N]C(C)(C)CF | 75.2 |
| C-N | C[N]C + C[C](C)CF | 74.1 |

**CN(C)C(C)(C)CS(C)(=O)=O**

| bond | radicals formed | enthalpy of homolysis (kcal/mol) |
| --- | --- | --- |
| C-H | [CH2]S(=O)(=O)CC(C)(C)N(C)C + [H] | 103.9 |
| C-H | [CH2]C(C)(CS(C)(=O)=O)N(C)C + [H] | 102.3 |
| C-H | CN(C)C(C)(C)[CH]S(C)(=O)=O + [H] | 99.5 |
| C-H | [CH2]N(C)C(C)(C)CS(C)(=O)=O + [H] | 91.9 |
| C-C | C[C](C)N(C)C + [CH2]S(C)(=O)=O | 82.5 |
| C-C | C[C](CS(C)(=O)=O)N(C)C + [CH3] | 76.6 |
| C-N | [CH3] + C[N]C(C)(C)CS(C)(=O)=O | 75.1 |
| C-N | C[N]C + C[C](C)CS(C)(=O)=O | 71.7 |
| C-S | [CH2]C(C)(C)N(C)C + C[S](=O)=O | 71.2 |
| C-S | CN(C)C(C)(C)C[S](=O)=O + [CH3] | 70.3 |

**CN(C)C(C)(C)Cc1ccccc1**

| bond | radicals formed | enthalpy of homolysis (kcal/mol) |
| --- | --- | --- |
| C-H | CN(C)C(C)(C)Cc1cc[c]cc1 + [H] | 112.7 |
| C-H | CN(C)C(C)(C)Cc1c[c]ccc1 + [H] | 112.3 |
| C-H | CN(C)C(C)(C)Cc1[c]cccc1 + [H] | 112.2 |
| C-C | [CH2]C(C)(C)N(C)C + [c]1ccccc1 | 102.2 |
| C-H | [CH2]C(C)(Cc1ccccc1)N(C)C + [H] | 101.6 |
| C-H | [CH2]N(C)C(C)(C)Cc1ccccc1 + [H] | 90.8 |
| C-H | CN(C)C(C)(C)[CH]c1ccccc1 + [H] | 88.4 |
| C-C | C[C](Cc1ccccc1)N(C)C + [CH3] | 80.1 |
| C-N | [CH3] + C[N]C(C)(C)Cc1ccccc1 | 75.1 |
| C-N | C[N]C + C[C](C)Cc1ccccc1 | 73.7 |
| C-C | C[C](C)N(C)C + [CH2]c1ccccc1 | 67.7 |